Computed geometry and vibrations (gas phase, Å, at the energy minimum)

C#CCCN(C)C(=O)CCl, C7H10ClNO:

20
C7H10ClNO
C -0.025 -2.556 2.033
C 0.144 -1.362 2.063
C 0.327 0.088 2.085
C -0.554 0.812 1.067
N -0.263 0.422 -0.304
C -1.197 -0.481 -0.952
C 0.817 0.993 -0.884
O 1.568 1.739 -0.269
C 1.109 0.682 -2.340
Cl -0.132 1.373 -3.422
H -0.161 -3.609 2.019
H 1.368 0.333 1.876
H 0.096 0.466 3.082
H -0.387 1.883 1.165
H -1.605 0.596 1.254
H -2.148 0.019 -1.139
H -0.806 -0.827 -1.901
H -1.362 -1.343 -0.309
H 1.160 -0.385 -2.540
H 2.051 1.155 -2.584

Vibrational wavenumbers, cm⁻¹: 40, 60, 79, 118, 132, 154, 195, 204, 310, 337, 384, 409, 457, 559, 568, 642, 655, 671, 736, 807, 835, 911, 948, 1002, 1056, 1062, 1140, 1155, 1192, 1247, 1261, 1288, 1332, 1375, 1403, 1454, 1474, 1481, 1484, 1498, 1510, 1543, 1715, 2173, 3041, 3057, 3067, 3103, 3108, 3114, 3128, 3179, 3186, 3461
Zero-point energy: 422 kJ/mol
Entropy at 298.15 K (vibrations below 60 cm^-1 counted as 60): 444.9 J/(mol K)
Rotational constants (GHz): 2.239, 0.603, 0.543

C#CCCN(C)C(=O)CP(C)C, C9H16NOP:

28
C9H16NOP
C -2.842 -0.415 -1.822
C -1.761 -0.181 -2.303
C -0.433 0.092 -2.848
C 0.611 -0.923 -2.378
N 0.688 -1.013 -0.929
C 0.157 -2.214 -0.313
C 1.286 0.016 -0.276
O 1.734 0.977 -0.894
C 1.340 -0.010 1.233
P -0.323 0.344 1.992
C -0.723 1.903 1.114
C 0.265 1.034 3.588
H -3.798 -0.612 -1.404
H -0.107 1.084 -2.538
H -0.473 0.082 -3.938
H 0.365 -1.915 -2.753
H 1.583 -0.627 -2.770
H -0.857 -2.387 -0.668
H 0.113 -2.105 0.764
H 0.774 -3.080 -0.564
H 1.696 -0.967 1.616
H 2.046 0.769 1.518
H 0.128 2.583 1.077
H -1.553 2.385 1.631
H -1.044 1.679 0.097
H -0.588 1.405 4.155
H 0.977 1.848 3.441
H 0.740 0.248 4.175

Vibrational wavenumbers, cm⁻¹: 31, 38, 57, 74, 102, 119, 148, 176, 183, 193, 210, 226, 265, 277, 314, 336, 376, 410, 465, 544, 599, 639, 648, 653, 694, 729, 736, 781, 822, 834, 846, 892, 915, 950, 970, 1003, 1048, 1063, 1108, 1154, 1187, 1212, 1244, 1262, 1318, 1327, 1333, 1370, 1399, 1444, 1461, 1465, 1467, 1475, 1476, 1480, 1485, 1494, 1510, 1539, 1697, 2172, 3025, 3028, 3030, 3056, 3056, 3065, 3103, 3106, 3114, 3118, 3120, 3124, 3124, 3127, 3180, 3462
Zero-point energy: 618 kJ/mol
Entropy at 298.15 K (vibrations below 60 cm^-1 counted as 60): 518.2 J/(mol K)
Rotational constants (GHz): 1.185, 0.549, 0.489

C#CCCN(C)C(=O)C[Si](C)(C)C, C10H19NOSi:

32
C10H19NOSi
C 0.984 -3.580 0.139
C 0.101 -3.111 0.813
C -0.950 -2.522 1.640
C -0.436 -1.384 2.524
N 0.122 -0.288 1.750
C 1.565 -0.161 1.722
C -0.764 0.589 1.197
O -1.972 0.398 1.304
C -0.241 1.754 0.406
Si -0.156 1.365 -1.447
C -1.854 0.864 -2.020
C 0.403 2.919 -2.321
C 1.061 -0.015 -1.769
H 1.751 -4.001 -0.462
H -1.743 -2.127 1.006
H -1.389 -3.295 2.273
H 0.343 -1.749 3.192
H -1.266 -1.009 3.118
H 1.882 0.462 0.894
H 2.005 -1.145 1.579
H 1.946 0.265 2.654
H -0.979 2.549 0.518
H 0.717 2.130 0.763
H -1.849 0.625 -3.084
H -2.208 -0.008 -1.470
H -2.575 1.666 -1.854
H 0.444 2.762 -3.400
H 1.399 3.222 -1.992
H -0.280 3.747 -2.131
H 1.037 -0.294 -2.825
H 0.821 -0.906 -1.185
H 2.084 0.281 -1.532

Vibrational wavenumbers, cm⁻¹: 12, 48, 56, 61, 97, 103, 134, 138, 156, 160, 170, 180, 184, 206, 217, 222, 268, 326, 336, 382, 427, 470, 542, 577, 617, 638, 649, 667, 680, 681, 701, 714, 732, 752, 805, 832, 838, 872, 878, 885, 908, 999, 1050, 1058, 1093, 1152, 1166, 1183, 1246, 1262, 1289, 1293, 1299, 1328, 1369, 1402, 1431, 1454, 1457, 1460, 1465, 1470, 1471, 1475, 1477, 1483, 1497, 1517, 1534, 1689, 2172, 3021, 3022, 3026, 3030, 3054, 3062, 3065, 3103, 3106, 3108, 3108, 3109, 3111, 3113, 3119, 3121, 3125, 3179, 3462
Zero-point energy: 709 kJ/mol
Entropy at 298.15 K (vibrations below 60 cm^-1 counted as 60): 566.1 J/(mol K)
Rotational constants (GHz): 1.008, 0.456, 0.414